A distorted molecule, calculated positions (pm) and forces (nN, ±0.014). Atoms in the order of the SMILES, hydrogens last

C/C(C#N)=C/O

Energy above the relaxed shape: 236 zJ

atom,x (pm),y (pm),z (pm),Fx (nN),Fy (nN),Fz (nN)
C1,-94.2,-118.7,30.3,-0.151,0.197,-0.498
C2,2.0,-5.4,10.6,1.425,-5.059,9.290
C3,98.6,23.4,111.7,0.590,-0.787,1.975
N4,179.8,52.3,189.5,0.031,0.145,-0.149
C5,17.3,75.9,-82.4,-10.991,0.548,-17.017
O6,86.6,175.6,-121.8,4.017,2.610,2.190
H7,-41.5,-213.3,42.1,0.074,0.097,-0.010
H8,-160.3,-126.7,-55.7,0.022,0.057,-0.054
H9,-155.2,-103.1,119.1,0.078,0.078,-0.010
H10,-66.3,57.3,-179.8,3.418,0.461,4.428
H11,147.2,185.8,-47.4,1.488,1.655,-0.145

Bond to hydrogen, length, relaxed length, force on H away from its neighbour:
C1–H7 108.9 108.9 -0.050
C1–H8 108.8 108.8 0.025
C1–H9 108.9 108.9 -0.041
C5–H10 129.7 108.0 -5.595
O6–H11 96.5 96.5 0.998